Conformers (computed, isolated molecules, atoms numbered as in the SMILES, hydrogens last, ±0.004 eV)

CS(=O)(=O)[C@@H](O[C@@H]1CCCSC1)c1nnon1:

conformer: shape | ΔE (eV)
1: C1-S2-C5-O6 -50°; S2-C5-O6-C7 -123°; C5-O6-C7-C8 -161°; S2-C5-C13-N14 113°; O6 on C7 equatorial | 0.000
2: C1-S2-C5-O6 -68°; S2-C5-O6-C7 84°; C5-O6-C7-C8 -135°; S2-C5-C13-N14 131°; O6 on C7 equatorial | 0.156
3: C1-S2-C5-O6 -39°; S2-C5-O6-C7 -118°; C5-O6-C7-C8 -163°; S2-C5-C13-N14 -62° | 0.184
4: C1-S2-C5-O6 -51°; S2-C5-O6-C7 -94°; C5-O6-C7-C8 -82°; S2-C5-C13-N14 -63° | 0.196
5: C1-S2-C5-O6 55°; S2-C5-O6-C7 -176°; C5-O6-C7-C8 178°; S2-C5-C13-N14 -79° | 0.230

CC(C)(C)c1cccc(NCC#N)c1:

1: C1-C2-C5-C6 116°; C8-C9-N10-C11 -168°; C9-N10-C11-C12 60° | 0.000
2: C1-C2-C5-C6 179°; C8-C9-N10-C11 17°; C9-N10-C11-C12 62° | 0.011
3: C1-C2-C5-C6 -180°; C8-C9-N10-C11 19°; C9-N10-C11-C12 172° | 0.047
4: C1-C2-C5-C6 -1°; C8-C9-N10-C11 162°; C9-N10-C11-C12 -171° | 0.051

CC(C)[C@@H]1CCCC[C@@H](C)[C@@H]1C(F)F:

1: C1-C2-C4-C5 173°; C9-C11-C12-F13 66° | 0.000
2: C1-C2-C4-C5 -71°; C9-C11-C12-F13 67° | 0.040
3: C1-C2-C4-C5 -81°; C9-C11-C12-F13 151° | 0.095
4: C1-C2-C4-C5 -50°; C9-C11-C12-F13 -177° | 0.108

CC(C)[C@@H]1CCCC[C@H](C)[C@@H]1C(F)F:

1: C1-C2-C4-C5 174°; C9-C11-C12-F13 57° | 0.000
2: C1-C2-C4-C5 -44°; C9-C11-C12-F13 52° | 0.028
3: C1-C2-C4-C5 -57°; C9-C11-C12-F13 50° | 0.049
4: C1-C2-C4-C5 40°; C9-C11-C12-F13 -86° | 0.081
5: C1-C2-C4-C5 50°; C9-C11-C12-F13 -74° | 0.115